**Geometry, calculated (isolated molecules, Å, at the energy minimum)**

24
C7H12NO3P
C -0.9156 -1.8372 -0.1619
O -2.6684 0.0946 1.0064
N -2.0221 -0.6113 1.7666
H 2.1727 -0.5419 0.0765
H 1.0887 -2.6499 -0.2432
C 1.1095 -0.4842 -0.1604
C -0.7885 -1.2397 1.2249
H -1.3448 -2.8356 -0.1504
H 3.0034 1.9088 -0.4722
H -1.4245 0.8945 -1.6151
O 0.5098 0.7041 1.8886
O -2.2845 -0.8159 2.9394
H -1.5491 -1.1923 -0.7679
H 0.5863 -1.8999 -1.7538
P 1.0205 0.8895 -1.4386
H 1.5537 2.3756 0.4446
C 0.5343 -1.8130 -0.6706
H -0.7088 2.4819 -1.8470
H 1.8959 3.1076 -1.1400
C 0.3313 -0.1842 1.0973
C -0.6694 1.5798 -1.2355
C 1.9546 2.1923 -0.5512
H -0.4752 -1.9692 1.9700
H -0.9099 1.8456 -0.2065

Structure: CP(C)[C@@H]1CC[C@H]([N+](=O)[O-])C1=O

24
C11H11NO
H -1.4877 -1.8956 1.6113
H -0.0896 0.8497 -1.3637
H 2.6435 -0.0014 2.5824
H -4.0469 -0.9408 -3.0077
C 4.1173 2.2710 0.4265
C -2.7652 -1.6115 -0.0758
C 2.7128 0.6117 1.6892
H -3.5178 -2.2995 0.2865
H -2.1082 0.4495 -2.6801
H 1.6402 1.1123 -0.1201
C -1.9704 -0.0681 -1.7394
C 3.8228 1.3739 1.5474
H 5.0831 2.7991 0.5094
O 3.4086 2.4674 -0.5426
C 0.5560 -0.2923 1.0544
H -4.6042 -2.0059 -1.8519
C -2.9552 -0.9590 -1.2948
C -0.8316 0.1579 -0.9900
H 4.5795 1.3374 2.3204
N -4.1249 -1.1391 -2.0249
C -1.6201 -1.3788 0.6692
H 0.5844 -0.8613 1.9799
C -0.6282 -0.4939 0.2346
C 1.6019 0.5174 0.7798

Structure: Nc1ccc(/C=C/C=C\C=O)cc1

34
C8H18N4O3S
H -0.3064 -1.8679 -2.9716
O -1.3091 -3.1069 1.5997
N 0.3846 3.7647 -1.0611
H 0.1319 -3.1421 3.6183
C 0.1760 1.1715 1.6130
O 0.8507 -3.7997 0.5661
H -0.2694 -0.9671 -4.4484
H 0.3731 3.2892 -1.9561
H 0.6092 -1.9510 -1.1480
N -0.2222 -0.9914 -3.4463
H -1.0676 -1.5827 -0.7304
H 1.2650 1.1345 1.5188
H -0.5522 4.1242 -0.8938
H 1.0889 0.5573 -1.0776
C 0.3651 -1.2513 0.8379
H -0.0335 1.7151 2.5351
C -0.3701 1.9835 0.4286
N 0.8066 -2.9362 2.8959
H -1.1954 2.6208 0.7839
H -1.4212 -0.3184 1.6146
H 1.4461 -1.1102 0.9210
C -0.0063 0.1775 -2.7971
C -0.3429 -0.2602 1.7641
C 0.0931 0.1481 -1.2772
H 1.5937 -3.5685 2.9102
C -0.9281 1.1410 -0.7079
C -0.0350 -1.2320 -0.6404
O 0.1024 1.2341 -3.3977
H -1.2504 1.8152 -1.4989
N 0.7347 2.7984 -0.0767
S 0.0968 -2.9239 1.4097
H -1.8177 0.6075 -0.3681
H 1.1618 3.3012 0.6897
H -0.1523 -0.5744 2.7906

Structure: NN[C@@H]1CC[C@@H](S(N)(=O)=O)C[C@@H](C(N)=O)C1

34
C8H18N4O3S
H 2.5976 3.1196 1.3140
N -1.2298 1.3203 -2.6142
H 3.5181 2.0894 0.3539
H -2.0421 -2.1536 -0.9535
N 2.6143 2.2737 0.7636
S 2.0812 0.9837 1.6319
H -0.3914 1.6167 -3.0935
H -0.6228 -2.7623 0.9613
H -0.0468 2.2817 -0.1081
O 0.1515 -2.6849 -1.7611
O 3.0599 -0.0599 1.4801
H -2.3491 0.7688 1.1446
H -2.3418 1.9731 -0.1212
N 1.8607 -2.2580 -0.3616
H -1.9213 1.0893 -3.3220
C 0.6322 0.4554 0.7517
C 0.1310 -0.8330 1.4178
H 1.0075 0.2283 -0.2457
H 2.2384 -1.7399 0.4148
O 1.7115 1.4478 2.9327
H -2.5385 -1.4926 0.5949
C -0.4010 1.5732 0.6387
H 2.4935 -2.5328 -1.0918
C -1.7825 -1.4210 -0.1894
C 0.5441 -2.2671 -0.6824
C -1.8954 -0.0173 -0.7870
H -0.4656 2.1021 1.5920
H -0.8611 -0.6728 -2.4068
H -0.6352 -0.5868 2.1540
C -1.8083 1.1021 0.2564
N -0.8989 0.1658 -1.8361
H 0.9367 -1.3108 1.9765
C -0.4381 -1.8343 0.4091
H -2.9086 0.0364 -1.2138

Structure: NN[C@@H]1CC[C@@H](S(N)(=O)=O)C[C@H](C(N)=O)C1

34
C8H18N4O3S
O 1.2077 -3.0046 -0.8321
H -0.4688 -1.2861 -1.5225
C 1.1510 -0.6678 -0.2735
H 3.6683 -2.8826 -0.4539
S -1.5020 1.2567 -2.7542
N 1.5677 0.6343 3.5426
H -0.4030 0.1674 3.5502
H -2.1104 -0.5633 -3.8819
H -3.4164 0.2150 -3.1646
H 3.6817 -1.1871 -0.0984
H 0.8155 1.4011 1.2363
H 1.7050 1.2310 4.3456
O -0.4822 1.3314 -3.7536
H 1.7319 -0.3208 3.8395
H -2.0545 -0.4372 -0.1119
H 1.3183 -1.0972 1.8046
C -1.3094 1.0546 1.2734
N 3.1765 -2.0146 -0.3473
C 1.8303 -2.0043 -0.5285
C 0.5445 -0.7130 1.1371
N 0.2236 0.8248 3.0974
H -1.9909 0.6199 2.0104
H -2.6745 1.1834 -0.3577
C 0.1663 -0.4061 -1.4115
H 0.7341 -0.2906 -2.3353
C 0.1190 0.6675 1.6494
C -1.7762 0.6173 -0.1142
H -0.2863 -1.4231 1.1641
O -2.3795 2.3597 -2.5132
H 1.9099 0.1212 -0.2732
N -2.4470 -0.0527 -3.0787
C -0.7243 0.8176 -1.2075
H -1.4017 2.1363 1.3726
H -0.1241 1.7119 -1.0094

Structure: NN[C@@H]1CC[C@H](S(N)(=O)=O)C[C@H](C(N)=O)C1